Enthalpies of isomers of C10H18O3, computed (gas phase, 298.15 K, machine-learned potential, ±0.2 kcal/mol)

isomer: ΔH relative to the lowest isomer listed (kcal/mol)
CC(C)(C)[C@H]1CCC[C@@H]1C(=O)OO: 0.0
CC(C)(C)[C@H]1CCC[C@H]1C(=O)OO: 2.2